**Electron affinities of radicals, computed (gas phase, 298.15 K, machine-learned potential, ±3 kJ/mol)**

radical,anion,electron affinity (kJ/mol)
C[Si](C)(C)C=CC(=O)[CH]S(C)(=O)=O,C[Si](C)(C)C=CC(=O)[CH-]S(C)(=O)=O,322.2
[CH2]S(=O)(=O)CC(=O)C=C[Si](C)(C)C,[CH2-]S(=O)(=O)CC(=O)C=C[Si](C)(C)C,246.7
CC(C)(C)[C]1C(=O)NC(=O)C1c1ccccc1,CC(C)(C)[C-]1C(=O)NC(=O)C1c1ccccc1,212.8
CC(C)(C)C1[C](c2ccccc2)C(=O)NC1=O,CC(C)(C)C1C(=O)NC(=O)[C-]1c1ccccc1,227.3